Computed geometry (isolated molecules, Å, at the energy minimum)

35
C11H11F4N3O4S2
N -2.309 -1.208 0.105
C -0.397 -1.167 1.983
F 1.736 1.906 3.035
C 1.057 -1.495 2.367
N -1.634 0.475 -2.423
H -2.214 -0.656 -0.748
C 1.932 -0.556 1.536
F 0.792 2.981 1.423
H 0.552 -3.749 2.771
H -1.530 1.188 -5.698
H -3.115 -1.814 0.132
F 1.139 -1.073 3.700
O -0.277 1.179 -0.764
C -0.341 0.352 1.826
O 0.032 -1.760 -0.512
H -1.179 0.759 1.274
F 2.795 2.221 1.192
N -0.155 1.888 -4.324
S -0.950 -2.012 0.499
O -1.325 -3.337 0.876
C -1.980 0.485 -3.716
H -1.080 -1.485 2.768
H 2.794 -0.259 2.127
H 2.278 -1.046 0.631
H 1.071 2.434 -2.746
C 1.024 0.644 1.166
C 1.598 1.950 1.709
C -0.558 1.165 -2.112
S 1.639 -3.184 2.236
O 1.890 0.618 -1.092
C 0.967 0.789 -0.358
C 0.195 1.878 -3.043
H -2.860 -0.077 -3.993
H -0.345 0.779 2.827
C -1.242 1.185 -4.656

Structure: NS(=O)(=O)[C@@H]1C[C@@](C(=O)Oc2cnccn2)(C(F)(F)F)C[C@]1(F)S

35
C11H11F4N3O4S2
H 0.724 2.168 -1.398
H 1.667 -5.854 1.545
C -0.157 2.076 -0.766
N 0.942 -3.944 1.237
C 0.303 1.736 0.670
F -2.500 -1.543 1.205
F -3.415 0.154 0.257
O -0.033 4.681 -0.803
C -2.441 -0.753 0.135
H 2.832 -1.359 0.238
H -0.727 0.430 -2.097
C 3.228 -4.516 0.898
C 1.930 -4.848 1.248
H -0.427 0.247 2.078
S -1.005 3.642 -0.924
H 4.014 -5.258 0.911
H 1.279 3.850 0.991
N 3.569 -3.274 0.534
N -1.472 3.592 -2.496
C 2.595 -2.374 0.523
H -2.088 1.269 -1.349
O -2.183 3.596 -0.120
C -0.766 0.801 1.208
O 0.297 -1.776 0.930
F 1.457 0.953 0.463
H -1.003 4.297 -3.045
H -2.477 3.612 -2.594
O 0.440 -1.453 -1.297
C 1.296 -2.737 0.875
F -2.720 -1.497 -0.939
S 0.669 3.027 1.851
C -1.080 -0.079 -0.007
C -1.076 0.907 -1.188
H -1.647 1.393 1.459
C -0.024 -1.167 -0.233

Structure: NS(=O)(=O)[C@@H]1C[C@](C(=O)Oc2cnccn2)(C(F)(F)F)C[C@]1(F)S

26
C8H10N2O4S2
C 0.596 -0.424 -3.287
H -3.037 2.653 1.152
O -2.105 -0.175 0.239
O 1.716 -1.544 -1.755
H 1.311 -2.145 0.975
C 1.020 -0.004 0.542
O -0.007 1.475 -1.069
C 1.826 -2.107 -2.973
C -0.651 0.428 2.324
O -3.272 0.483 2.333
H 2.111 -0.038 0.500
C 0.915 -0.448 -1.967
S -2.189 0.634 1.416
H 1.357 1.075 2.373
H -0.018 0.288 -3.806
N 1.190 -1.500 -3.920
H -1.749 2.360 0.084
S -0.306 -1.325 2.529
C 0.578 0.990 1.618
H 0.396 1.978 1.200
H 2.426 -2.997 -3.044
H -0.827 0.886 3.295
C 0.502 -1.424 0.903
C 0.575 0.432 -0.846
N -2.134 2.223 1.011
H -0.224 -1.774 0.174

Structure: NS(=O)(=O)[C@@H]1C[C@H](C(=O)c2cnco2)CS1

28
C7H14N2O4S
H -0.768 -2.557 1.160
H -2.215 -1.809 -1.202
N -3.055 -0.329 -0.062
H 1.767 3.806 -1.455
C -0.092 1.322 -0.259
C -0.062 -2.073 0.478
H 1.205 -1.414 2.105
C 0.100 0.042 -1.095
H 1.531 -3.029 1.509
H 2.461 -0.613 0.523
C -0.576 0.481 0.943
H -1.501 0.809 1.404
H 2.715 2.434 -1.676
H -0.360 0.060 -2.080
H 1.136 -0.272 -1.178
C 1.281 -2.015 1.195
C -2.066 -1.017 -0.468
H -4.900 -0.181 -0.287
N 1.814 2.798 -1.405
H -0.833 2.016 -0.647
S 1.362 2.254 0.077
H 0.039 -2.731 -0.391
O 2.349 -1.560 0.385
H 0.197 0.370 1.699
O 2.380 1.339 0.517
O 1.004 3.378 0.881
C -0.674 -0.752 0.009
O -4.240 -0.755 -0.682

Structure: NS(=O)(=O)[C@H]1C[C@@](/C=N/O)(CCO)C1

28
C7H14N2O4S
H 0.968 3.739 -2.344
C 1.028 -2.248 -0.199
H 0.760 1.603 1.460
H -0.387 -2.418 1.371
S 0.311 1.643 -2.045
H -0.929 -0.661 -1.152
N 1.284 2.944 -1.807
O -2.663 -1.516 1.599
H 1.364 -3.259 0.031
O 1.160 0.532 -2.378
C -1.094 -0.072 2.211
O 2.167 -1.518 -0.620
C -0.309 -0.318 0.953
H 1.899 -0.912 -1.318
H -3.482 -1.825 1.993
H -0.707 0.621 2.951
H 0.305 -2.334 -1.014
C -0.368 1.351 -0.447
H 2.255 2.720 -1.971
H -0.954 2.233 -0.199
C 0.618 0.895 0.646
C -1.136 0.017 -0.327
N -2.198 -0.608 2.565
H 1.117 -1.639 1.845
H -2.208 0.104 -0.198
O -0.748 2.031 -2.920
H 1.584 0.586 0.259
C 0.364 -1.692 1.054

Structure: NS(=O)(=O)[C@H]1C[C@@](/C=N\O)(CCO)C1

28
C7H14N2O4S
H -0.817 -0.385 3.760
C -0.257 -0.754 0.319
H 0.223 -1.823 2.115
N 2.002 2.262 -2.287
H 1.713 -1.852 0.093
H -0.174 1.513 0.320
H 2.134 0.608 0.021
S 1.963 0.617 -2.296
C -1.494 -1.515 -0.040
O 0.958 0.215 -3.231
O 3.307 0.142 -2.403
H 2.946 2.606 -2.383
C 1.003 -1.237 -0.455
O -2.817 0.273 0.114
H -3.749 0.427 -0.054
H -0.659 0.763 -1.225
C 0.005 -0.789 1.830
H 0.906 -0.205 2.036
H -1.975 1.114 1.722
C 1.384 0.240 -0.675
C -0.056 0.651 -0.327
H 0.741 -1.718 -1.397
H 1.374 2.647 -2.978
H -2.014 -0.907 2.579
H -1.396 -2.578 -0.233
O -1.433 1.079 2.516
C -1.123 -0.287 2.719
N -2.696 -1.107 -0.162

Structure: NS(=O)(=O)[C@H]1C[C@](/C=N\O)(CCO)C1